Computed enthalpies of homolysis (gas phase, 298.15 K, ±0.6 kcal/mol)

**CS(=O)(=O)c1ccc2ccc(CO)nc2c1**

{"bond": "C-H", "radicals_formed": "CS(=O)(=O)c1[c]c2nc(CO)ccc2cc1 + hydrogen atom, [H]", "enthalpy_of_homolysis_kcal_per_mol": 116.5}
{"bond": "C-H", "radicals_formed": "CS(=O)(=O)c1[c]cc2ccc(CO)nc2c1 + hydrogen atom, [H]", "enthalpy_of_homolysis_kcal_per_mol": 114.9}
{"bond": "C-H", "radicals_formed": "CS(=O)(=O)c1ccc2c[c]c(CO)nc2c1 + hydrogen atom, [H]", "enthalpy_of_homolysis_kcal_per_mol": 113.6}
{"bond": "C-H", "radicals_formed": "CS(=O)(=O)c1c[c]c2ccc(CO)nc2c1 + hydrogen atom, [H]", "enthalpy_of_homolysis_kcal_per_mol": 113.3}
{"bond": "C-H", "radicals_formed": "CS(=O)(=O)c1ccc2[c]cc(CO)nc2c1 + hydrogen atom, [H]", "enthalpy_of_homolysis_kcal_per_mol": 113.0}
{"bond": "O-H", "radicals_formed": "CS(=O)(=O)c1ccc2ccc(C[O])nc2c1 + hydrogen atom, [H]", "enthalpy_of_homolysis_kcal_per_mol": 107.0}
{"bond": "C-H", "radicals_formed": "[CH2]S(=O)(=O)c1ccc2ccc(CO)nc2c1 + hydrogen atom, [H]", "enthalpy_of_homolysis_kcal_per_mol": 104.3}
{"bond": "C-C", "radicals_formed": "CS(=O)(=O)c1ccc2cc[c]nc2c1 + [CH2]O", "enthalpy_of_homolysis_kcal_per_mol": 97.7}
{"bond": "C-O", "radicals_formed": "[CH2]c1ccc2ccc(S(C)(=O)=O)cc2n1 + hydroxyl radical, [OH]", "enthalpy_of_homolysis_kcal_per_mol": 84.6}
{"bond": "C-S", "radicals_formed": "C[S](=O)=O + OCc1ccc2cc[c]cc2n1", "enthalpy_of_homolysis_kcal_per_mol": 82.2}
{"bond": "C-H", "radicals_formed": "CS(=O)(=O)c1ccc2ccc([CH]O)nc2c1 + hydrogen atom, [H]", "enthalpy_of_homolysis_kcal_per_mol": 78.4}
{"bond": "C-S", "radicals_formed": "methyl radical, [CH3] + O=[S](=O)c1ccc2ccc(CO)nc2c1", "enthalpy_of_homolysis_kcal_per_mol": 72.0}

**CS(=O)(=O)c1ccc2ccc(Cl)nc2c1**

{"bond": "C-H", "radicals_formed": "CS(=O)(=O)c1[c]c2nc(Cl)ccc2cc1 + hydrogen atom, [H]", "enthalpy_of_homolysis_kcal_per_mol": 116.8}
{"bond": "C-H", "radicals_formed": "CS(=O)(=O)c1[c]cc2ccc(Cl)nc2c1 + hydrogen atom, [H]", "enthalpy_of_homolysis_kcal_per_mol": 114.9}
{"bond": "C-H", "radicals_formed": "CS(=O)(=O)c1ccc2c[c]c(Cl)nc2c1 + hydrogen atom, [H]", "enthalpy_of_homolysis_kcal_per_mol": 114.8}
{"bond": "C-H", "radicals_formed": "CS(=O)(=O)c1c[c]c2ccc(Cl)nc2c1 + hydrogen atom, [H]", "enthalpy_of_homolysis_kcal_per_mol": 113.4}
{"bond": "C-H", "radicals_formed": "CS(=O)(=O)c1ccc2[c]cc(Cl)nc2c1 + hydrogen atom, [H]", "enthalpy_of_homolysis_kcal_per_mol": 113.3}
{"bond": "C-H", "radicals_formed": "[CH2]S(=O)(=O)c1ccc2ccc(Cl)nc2c1 + hydrogen atom, [H]", "enthalpy_of_homolysis_kcal_per_mol": 104.3}
{"bond": "C-Cl", "radicals_formed": "CS(=O)(=O)c1ccc2cc[c]nc2c1 + chlorine atom, [Cl]", "enthalpy_of_homolysis_kcal_per_mol": 92.3}
{"bond": "C-S", "radicals_formed": "C[S](=O)=O + Clc1ccc2cc[c]cc2n1", "enthalpy_of_homolysis_kcal_per_mol": 81.9}
{"bond": "C-S", "radicals_formed": "methyl radical, [CH3] + O=[S](=O)c1ccc2ccc(Cl)nc2c1", "enthalpy_of_homolysis_kcal_per_mol": 72.0}

**CS(=O)(=O)c1ccc2ccc(F)cc2n1**

{"bond": "C-F", "radicals_formed": "CS(=O)(=O)c1ccc2cc[c]cc2n1 + fluorine atom, [F]", "enthalpy_of_homolysis_kcal_per_mol": 126.4}
{"bond": "C-H", "radicals_formed": "CS(=O)(=O)c1ccc2ccc(F)[c]c2n1 + hydrogen atom, [H]", "enthalpy_of_homolysis_kcal_per_mol": 117.9}
{"bond": "C-H", "radicals_formed": "CS(=O)(=O)c1[c]cc2ccc(F)cc2n1 + hydrogen atom, [H]", "enthalpy_of_homolysis_kcal_per_mol": 116.1}
{"bond": "C-H", "radicals_formed": "CS(=O)(=O)c1ccc2c[c]c(F)cc2n1 + hydrogen atom, [H]", "enthalpy_of_homolysis_kcal_per_mol": 115.7}
{"bond": "C-H", "radicals_formed": "CS(=O)(=O)c1ccc2[c]cc(F)cc2n1 + hydrogen atom, [H]", "enthalpy_of_homolysis_kcal_per_mol": 113.8}
{"bond": "C-H", "radicals_formed": "CS(=O)(=O)c1c[c]c2ccc(F)cc2n1 + hydrogen atom, [H]", "enthalpy_of_homolysis_kcal_per_mol": 112.9}
{"bond": "C-H", "radicals_formed": "[CH2]S(=O)(=O)c1ccc2ccc(F)cc2n1 + hydrogen atom, [H]", "enthalpy_of_homolysis_kcal_per_mol": 105.4}
{"bond": "C-S", "radicals_formed": "C[S](=O)=O + Fc1ccc2cc[c]nc2c1", "enthalpy_of_homolysis_kcal_per_mol": 75.3}
{"bond": "C-S", "radicals_formed": "methyl radical, [CH3] + O=[S](=O)c1ccc2ccc(F)cc2n1", "enthalpy_of_homolysis_kcal_per_mol": 73.0}

**CS(=O)(=O)c1ccc2ccc(F)nc2c1**

{"bond": "C-F", "radicals_formed": "CS(=O)(=O)c1ccc2cc[c]nc2c1 + fluorine atom, [F]", "enthalpy_of_homolysis_kcal_per_mol": 125.9}
{"bond": "C-H", "radicals_formed": "CS(=O)(=O)c1[c]c2nc(F)ccc2cc1 + hydrogen atom, [H]", "enthalpy_of_homolysis_kcal_per_mol": 116.7}
{"bond": "C-H", "radicals_formed": "CS(=O)(=O)c1ccc2c[c]c(F)nc2c1 + hydrogen atom, [H]", "enthalpy_of_homolysis_kcal_per_mol": 115.2}
{"bond": "C-H", "radicals_formed": "CS(=O)(=O)c1[c]cc2ccc(F)nc2c1 + hydrogen atom, [H]", "enthalpy_of_homolysis_kcal_per_mol": 115.0}
{"bond": "C-H", "radicals_formed": "CS(=O)(=O)c1ccc2[c]cc(F)nc2c1 + hydrogen atom, [H]", "enthalpy_of_homolysis_kcal_per_mol": 113.7}
{"bond": "C-H", "radicals_formed": "CS(=O)(=O)c1c[c]c2ccc(F)nc2c1 + hydrogen atom, [H]", "enthalpy_of_homolysis_kcal_per_mol": 113.4}
{"bond": "C-H", "radicals_formed": "[CH2]S(=O)(=O)c1ccc2ccc(F)nc2c1 + hydrogen atom, [H]", "enthalpy_of_homolysis_kcal_per_mol": 104.3}
{"bond": "C-S", "radicals_formed": "C[S](=O)=O + Fc1ccc2cc[c]cc2n1", "enthalpy_of_homolysis_kcal_per_mol": 82.0}
{"bond": "C-S", "radicals_formed": "methyl radical, [CH3] + O=[S](=O)c1ccc2ccc(F)nc2c1", "enthalpy_of_homolysis_kcal_per_mol": 72.0}

**CS(=O)(=O)c1ccc2ccc(S(C)(=O)=O)nc2c1**

{"bond": "C-H", "radicals_formed": "CS(=O)(=O)c1[c]c2nc(S(C)(=O)=O)ccc2cc1 + hydrogen atom, [H]", "enthalpy_of_homolysis_kcal_per_mol": 116.7}
{"bond": "C-H", "radicals_formed": "CS(=O)(=O)c1ccc2c[c]c(S(C)(=O)=O)nc2c1 + hydrogen atom, [H]", "enthalpy_of_homolysis_kcal_per_mol": 116.0}
{"bond": "C-H", "radicals_formed": "CS(=O)(=O)c1[c]cc2ccc(S(C)(=O)=O)nc2c1 + hydrogen atom, [H]", "enthalpy_of_homolysis_kcal_per_mol": 115.0}
{"bond": "C-H", "radicals_formed": "CS(=O)(=O)c1c[c]c2ccc(S(C)(=O)=O)nc2c1 + hydrogen atom, [H]", "enthalpy_of_homolysis_kcal_per_mol": 113.6}
{"bond": "C-H", "radicals_formed": "CS(=O)(=O)c1ccc2[c]cc(S(C)(=O)=O)nc2c1 + hydrogen atom, [H]", "enthalpy_of_homolysis_kcal_per_mol": 113.1}
{"bond": "C-H", "radicals_formed": "[CH2]S(=O)(=O)c1ccc2ccc(S(C)(=O)=O)cc2n1 + hydrogen atom, [H]", "enthalpy_of_homolysis_kcal_per_mol": 104.9}
{"bond": "C-H", "radicals_formed": "[CH2]S(=O)(=O)c1ccc2ccc(S(C)(=O)=O)nc2c1 + hydrogen atom, [H]", "enthalpy_of_homolysis_kcal_per_mol": 104.3}
{"bond": "C-S", "radicals_formed": "C[S](=O)=O + CS(=O)(=O)c1ccc2cc[c]cc2n1", "enthalpy_of_homolysis_kcal_per_mol": 81.9}
{"bond": "C-S", "radicals_formed": "CS(=O)(=O)c1ccc2cc[c]nc2c1 + C[S](=O)=O", "enthalpy_of_homolysis_kcal_per_mol": 75.2}
{"bond": "C-S", "radicals_formed": "CS(=O)(=O)c1ccc2ccc([S](=O)=O)nc2c1 + methyl radical, [CH3]", "enthalpy_of_homolysis_kcal_per_mol": 73.5}
{"bond": "C-S", "radicals_formed": "methyl radical, [CH3] + CS(=O)(=O)c1ccc2ccc([S](=O)=O)cc2n1", "enthalpy_of_homolysis_kcal_per_mol": 72.3}

**CS(=O)(=O)c1ccc2ccc(S)cc2n1**

{"bond": "C-H", "radicals_formed": "CS(=O)(=O)c1[c]cc2ccc(S)cc2n1 + hydrogen atom, [H]", "enthalpy_of_homolysis_kcal_per_mol": 116.1}
{"bond": "C-H", "radicals_formed": "CS(=O)(=O)c1ccc2ccc(S)[c]c2n1 + hydrogen atom, [H]", "enthalpy_of_homolysis_kcal_per_mol": 115.2}
{"bond": "C-H", "radicals_formed": "CS(=O)(=O)c1ccc2c[c]c(S)cc2n1 + hydrogen atom, [H]", "enthalpy_of_homolysis_kcal_per_mol": 113.6}
{"bond": "C-H", "radicals_formed": "CS(=O)(=O)c1ccc2[c]cc(S)cc2n1 + hydrogen atom, [H]", "enthalpy_of_homolysis_kcal_per_mol": 113.4}
{"bond": "C-H", "radicals_formed": "CS(=O)(=O)c1c[c]c2ccc(S)cc2n1 + hydrogen atom, [H]", "enthalpy_of_homolysis_kcal_per_mol": 112.9}
{"bond": "C-H", "radicals_formed": "[CH2]S(=O)(=O)c1ccc2ccc(S)cc2n1 + hydrogen atom, [H]", "enthalpy_of_homolysis_kcal_per_mol": 104.8}
{"bond": "C-S", "radicals_formed": "CS(=O)(=O)c1ccc2cc[c]cc2n1 + sulfanyl radical, [SH]", "enthalpy_of_homolysis_kcal_per_mol": 88.3}
{"bond": "S-H", "radicals_formed": "CS(=O)(=O)c1ccc2ccc([S])cc2n1 + hydrogen atom, [H]", "enthalpy_of_homolysis_kcal_per_mol": 81.8}
{"bond": "C-S", "radicals_formed": "C[S](=O)=O + Sc1ccc2cc[c]nc2c1", "enthalpy_of_homolysis_kcal_per_mol": 75.4}
{"bond": "C-S", "radicals_formed": "methyl radical, [CH3] + O=[S](=O)c1ccc2ccc(S)cc2n1", "enthalpy_of_homolysis_kcal_per_mol": 72.8}